Conformers of CP(C)COCS, calculated (gas phase, atoms numbered as in the SMILES, hydrogens last, ±0.004 eV):

conformer,shape,relative energy (eV)
1,C1-P2-C4-O5 -50°; P2-C4-O5-C6 -177°; C4-O5-C6-S7 71°; O5-C6-S7-H18 69°,0.000
2,C1-P2-C4-O5 -50°; P2-C4-O5-C6 179°; C4-O5-C6-S7 71°; O5-C6-S7-H18 -89°,0.025
3,C1-P2-C4-O5 -178°; P2-C4-O5-C6 -77°; C4-O5-C6-S7 -71°; O5-C6-S7-H18 -68°,0.042
4,C1-P2-C4-O5 -175°; P2-C4-O5-C6 175°; C4-O5-C6-S7 -72°; O5-C6-S7-H18 -69°,0.060

18
CP(C)COCS conformer 1, 0.000 eV
C -1.73 -1.41 0.81
P -1.23 -0.93 -0.89
C -1.77 0.83 -0.88
C 0.57 -0.67 -0.62
O 0.84 0.15 0.51
C 2.19 0.42 0.69
S 2.93 1.54 -0.54
H -1.34 -2.41 1.03
H -2.82 -1.46 0.86
H -1.36 -0.71 1.55
H -1.40 1.36 -0.01
H -1.41 1.32 -1.78
H -2.86 0.86 -0.90
H 0.99 -0.22 -1.53
H 1.04 -1.65 -0.48
H 2.79 -0.49 0.64
H 2.29 0.86 1.68
H 2.27 2.63 -0.14

18
CP(C)COCS conformer 2, 0.025 eV
C 0.32 1.51 1.79
P 0.89 -0.20 1.47
C -0.67 -1.11 1.83
C 0.82 -0.22 -0.37
O -0.41 0.26 -0.87
C -0.47 0.28 -2.27
S -0.57 -1.36 -3.06
H 1.10 2.22 1.49
H 0.15 1.63 2.86
H -0.59 1.74 1.24
H -0.56 -2.15 1.53
H -0.85 -1.08 2.90
H -1.52 -0.68 1.30
H 0.99 -1.25 -0.70
H 1.65 0.40 -0.75
H 0.38 0.81 -2.70
H -1.40 0.78 -2.54
H 0.75 -1.58 -3.16

18
CP(C)COCS conformer 3, 0.042 eV
C -1.33 1.53 1.36
P 0.26 0.82 0.79
C 0.60 -0.35 2.16
C -0.45 -0.40 -0.42
O 0.55 -1.18 -1.04
C 1.25 -0.50 -2.05
S 0.28 -0.19 -3.56
H -1.74 2.18 0.59
H -1.15 2.13 2.25
H -2.06 0.76 1.60
H -0.29 -0.90 2.45
H 0.98 0.20 3.03
H 1.37 -1.05 1.85
H -1.05 0.14 -1.17
H -1.11 -1.10 0.10
H 1.57 0.49 -1.72
H 2.11 -1.10 -2.30
H 0.20 -1.47 -3.93

18
CP(C)COCS conformer 4, 0.060 eV
C 0.53 2.43 -0.81
P 0.12 1.46 0.69
C -1.66 1.15 0.37
C 0.77 -0.16 0.08
O 0.46 -1.15 1.05
C 0.81 -2.44 0.66
S -0.22 -3.16 -0.65
H 1.61 2.55 -0.89
H 0.09 3.42 -0.73
H 0.16 1.96 -1.73
H -2.04 0.43 1.09
H -2.22 2.08 0.51
H -1.84 0.77 -0.64
H 1.86 -0.09 -0.05
H 0.32 -0.42 -0.88
H 0.75 -3.07 1.55
H 1.83 -2.47 0.26
H -1.32 -3.29 0.10